# Calculated conformers (isolated molecules, atoms numbered as in the SMILES, hydrogens last, ±0.004 eV)

## O/N=C\[C@H]1CCNCN1

conformer	shape	relative energy (eV)
1	H10-O1-N2-C3 177°; N2-C3-C4-C5 76°; C3 on C4 equatorial	0.000
2	H10-O1-N2-C3 -179°; N2-C3-C4-C5 -70°; C3 on C4 equatorial; hydrogen bond N9-H···O1 2.17 Å	0.044
3	H10-O1-N2-C3 177°; N2-C3-C4-C5 72°; C3 on C4 axial	0.049
4	H10-O1-N2-C3 19°; N2-C3-C4-C5 -174°; C3 on C4 equatorial; hydrogen bond O1-H···N9 1.84 Å	0.052
5	H10-O1-N2-C3 -15°; N2-C3-C4-C5 -77°; C3 on C4 equatorial; hydrogen bond O1-H···N9 1.83 Å	0.066

## O/N=C\[C@H]1CCNO1

conformer	shape	relative energy (eV)
1	H9-O1-N2-C3 179°; N2-C3-C4-C5 70°	0.000
2	H9-O1-N2-C3 178°; N2-C3-C4-C5 70°	0.007
3	H9-O1-N2-C3 178°; N2-C3-C4-C5 74°	0.027
4	H9-O1-N2-C3 -179°; N2-C3-C4-C5 -64°; hydrogen bond N7-H···O1 2.16 Å	0.071
5	H9-O1-N2-C3 -180°; N2-C3-C4-C5 -52°	0.213